## Computed geometry (isolated molecules, Å, at the energy minimum)

### NCCC(=O)CCN, C5H12N2O

Rotational constants (GHz): 4.981, 0.971, 0.923

20
NCCC(=O)CCN C5H12N2O
N -0.682 -2.400 1.641
C -0.095 -1.196 2.225
C 0.793 -0.510 1.207
C 0.033 0.010 0.009
O -1.182 0.031 -0.018
C 0.864 0.502 -1.153
C 0.043 1.188 -2.227
N -0.551 2.411 -1.693
H -1.411 -2.129 0.994
H -1.123 -2.957 2.359
H 0.515 -1.494 3.077
H -0.842 -0.482 2.585
H 1.566 -1.197 0.855
H 1.311 0.345 1.651
H 1.391 -0.367 -1.558
H 1.626 1.182 -0.768
H 0.705 1.461 -3.049
H -0.696 0.481 -2.617
H -0.948 2.961 -2.443
H -1.315 2.162 -1.078

### NCCC(=O)CN, C4H10N2O

Rotational constants (GHz): 6.370, 1.369, 1.242

17
NCCC(=O)CN C4H10N2O
N 2.230 1.114 0.145
C 1.985 -0.275 -0.236
C 0.582 -0.418 -0.794
C -0.497 -0.146 0.228
O -0.249 0.043 1.400
C -1.926 -0.122 -0.290
N -2.960 0.059 0.704
H 1.724 1.314 0.998
H 3.211 1.251 0.348
H 2.114 -0.981 0.590
H 2.698 -0.545 -1.014
H 0.441 0.266 -1.634
H 0.419 -1.429 -1.180
H -2.102 -1.049 -0.841
H -1.988 0.677 -1.033
H -2.894 -0.676 1.396
H -2.787 0.916 1.213